## Geometry, computed (gas phase, Å, at the energy minimum)

15
C6H7NO
C 0.2930 -0.6586 1.5201
H -0.1955 1.8832 0.2160
C 0.6782 -1.7563 2.3830
C -0.7535 1.4363 -0.5930
N 0.9577 -2.6408 3.0732
H -0.3923 1.0530 -2.7592
O 1.3419 -0.0661 0.7570
H -1.4150 -0.5938 -1.1846
C 0.0427 0.9639 -1.7765
C 0.3431 -0.8088 0.0583
H 0.7017 -1.7589 -0.3225
C -0.5627 -0.0325 -0.8277
H -1.7360 1.8455 -0.7669
H 1.1128 1.0961 -1.7254
H -0.4160 0.0379 1.9484
SMILES: N#C[C@H]1O[C@@H]1C1CC1

25
C10H12O2S
C -1.9034 0.1656 -4.1305
H 3.2148 1.5206 1.0128
O -2.2130 0.4679 -2.7651
H -0.2220 -1.3121 3.1513
C 0.6884 -0.7279 1.2983
C -0.1946 -1.5967 0.4539
H -1.1434 0.8462 -4.5042
H -2.8329 0.2891 -4.6732
H -2.5132 1.1688 -0.4544
H 2.9432 1.5556 3.4718
C 2.4671 0.8988 1.4848
C 1.3467 0.1174 3.4652
H -1.5404 -0.8552 -4.2142
C -1.1729 0.3775 -1.9279
H -0.3192 -2.5833 0.8999
H 0.2180 -1.7191 -0.5453
C 2.3142 0.9198 2.8650
C -1.5823 0.6113 -0.5026
O -0.0499 0.1075 -2.2811
H -0.7931 1.1439 0.0247
C 0.5378 -0.6975 2.6858
H 1.7652 0.0658 -0.3734
S -1.8964 -0.9708 0.3160
C 1.6570 0.0781 0.7033
H 1.2241 0.1285 4.5391
SMILES: COC(=O)CSCc1ccccc1

33
C13H17O2P
H -3.3495 4.5790 0.1453
O 2.2490 -0.8888 -0.4079
H -2.7747 3.2297 -1.8638
H 0.0769 3.7846 1.2703
H 3.0530 -4.2613 1.0644
H 2.7997 -3.2015 -0.3288
H -1.2277 -3.4861 1.3297
H -0.2354 -3.5037 3.2159
C 1.0326 0.5193 -1.9055
C 2.2993 -3.7839 0.4383
C -2.2921 4.7498 0.3400
C 0.1647 1.6144 -1.3386
C -0.0457 -1.3682 -0.6154
P 1.3190 -2.6519 1.5047
H 0.0863 -4.7859 2.0069
O -1.3114 -2.8369 0.6273
C -1.8389 2.9699 -1.3852
H -1.3651 1.4595 -2.8322
H -2.0243 5.7086 -0.1060
C -1.4502 3.6432 -0.2297
C 0.5149 -3.9439 2.5577
H 2.0358 0.8837 -2.1199
H 1.4849 2.0092 0.3063
C -0.1018 -2.2702 0.3894
H 1.2969 -4.3472 3.2008
C 1.1689 -0.6299 -0.9245
H -2.1520 4.8355 1.4160
H -0.9522 -1.1471 -1.1640
C -1.0431 1.9685 -1.9324
H 1.6788 -4.5536 -0.0192
C 0.5543 2.2814 -0.1764
H 0.5913 0.1438 -2.8307
C -0.2422 3.2800 0.3673
SMILES: Cc1ccc(CC(=O)/C=C(/O)P(C)C)cc1

33
C13H17O2P
C 0.0576 0.0532 2.3916
C 1.1656 2.8881 -0.9362
H 0.1477 3.2107 -0.7244
C 0.4382 1.1005 1.4732
H 1.5596 3.5354 -1.7192
H -3.1667 -0.5182 -2.0494
H 2.1303 0.6055 3.0048
H -2.9086 0.3937 0.2223
P 2.2248 3.1032 0.5451
H -0.1891 -2.7632 1.1796
H -0.2569 1.4026 0.7068
H -1.4256 -1.3178 3.0109
H 4.2712 3.0822 -0.7384
H -2.3632 -1.9894 -3.8122
C -1.8341 -2.1671 -1.7368
H 3.6354 1.4285 -0.5803
C -2.0135 -2.7452 -3.1117
C -0.8486 -2.2719 0.4750
C -1.3243 -0.5515 2.2446
H -0.4549 -3.6782 -1.0889
C 3.7963 2.3733 -0.0619
H 1.1549 1.8587 -1.2937
H -2.7464 -3.5529 -3.1003
C -2.3668 -0.5003 -0.0606
C -2.5136 -1.0168 -1.3448
O 0.8203 -0.3595 3.2760
O 2.5609 1.3271 2.4746
H -1.0783 -3.1553 -3.4895
C -1.5342 -1.1207 0.8655
C 1.6642 1.6906 1.5595
H -2.0612 0.2304 2.4377
H 4.4568 2.2097 0.7865
C -0.9979 -2.7856 -0.8054
SMILES: Cc1ccc(CC(=O)/C=C(\O)P(C)C)cc1

22
C8H12N2
H 0.2212 -1.7869 -2.7666
H -0.8230 2.9933 -1.1458
H 2.0832 -1.8738 1.2119
C -0.5602 1.9570 -1.3485
N -0.7666 1.3016 2.3468
H 1.0627 -2.1515 2.6169
C 0.3551 -0.5867 1.3473
H -1.1857 -1.0225 -2.0181
H -1.3232 1.5455 -2.0080
C 1.0480 -1.9007 1.5588
C -0.4425 1.2052 -0.0533
C -0.1370 0.1283 2.4296
H -0.0195 -0.2806 3.4271
C -0.8915 1.8056 1.1202
C 0.1806 -0.0470 0.0605
H 0.5414 -2.7135 1.0334
H 0.3871 1.9466 -1.8877
N 0.6819 -0.7358 -1.0413
H -0.0130 -0.0549 -2.9238
H 1.0969 -1.6086 -0.7657
H -1.3711 2.7761 1.0535
C -0.1248 -0.8969 -2.2471
SMILES: CNc1c(C)cncc1C

24
C7H13BrClNS
H 2.0786 3.7027 0.0086
C -0.5974 -2.7500 -0.6560
C -0.5825 -1.6064 0.3332
N 2.8101 1.9080 -0.7301
H -1.4016 -3.4484 -0.4438
C 1.7022 2.7395 -0.3304
Br -0.8976 -2.1486 -2.4897
H 2.4859 1.0287 -1.1071
S 0.6404 2.1717 1.0413
H -2.3040 1.2398 0.9660
H 1.2788 -0.5742 0.8077
H -0.3956 -2.0617 1.3101
H 0.9054 -0.6034 -0.9171
C -0.2709 0.8385 0.2351
C -1.5222 0.4887 1.0436
Cl -3.1102 -1.7482 1.4051
C 0.4731 -0.5070 0.0786
H 3.3986 1.6945 0.0637
H -0.5788 1.2033 -0.7478
H 0.3519 -3.2757 -0.6802
H 1.0597 2.9160 -1.1915
C -1.9054 -0.8498 0.4435
H -2.3512 -0.7141 -0.5403
H -1.2672 0.3563 2.0976
SMILES: NCS[C@H]1C[C@H](CBr)[C@@H](Cl)C1